**Computed electron affinities of radicals (isolated molecules, 298.15 K, ±0.6 kcal/mol)**

radical: anion; electron affinity (kcal/mol)
C=CC(OC)OC(=O)[CH]C(F)(F)F: C=CC(OC)OC(=O)[CH-]C(F)(F)F; 68.6